Conformers, calculated (gas phase, atoms numbered as in the SMILES, hydrogens last, ±0.4 kJ/mol)

**C=C[C@H](C#CC)C[C@@H](C=C)B(O)O**

conformer,shape,energy above the lowest (kJ/mol)
1,C1-C2-C3-C4 -125°; C2-C3-C7-C8 -178°; C3-C7-C8-C9 62°; C7-C8-C9-C10 -133°; C7-C8-B11-O12 -155°,0.00
2,C1-C2-C3-C4 3°; C2-C3-C7-C8 -179°; C3-C7-C8-C9 164°; C7-C8-C9-C10 -123°; C7-C8-B11-O12 -51°,3.98
3,C1-C2-C3-C4 -125°; C2-C3-C7-C8 175°; C3-C7-C8-C9 163°; C7-C8-C9-C10 -124°; C7-C8-B11-O12 -48°,5.31

**C=C[C@H](C#CC)C[C@H](C=C)C(=C)C**

conformer,shape,energy above the lowest (kJ/mol)
1,C1-C2-C3-C4 -124°; C2-C3-C7-C8 -177°; C3-C7-C8-C9 -177°; C7-C8-C9-C10 -4°; C7-C8-C11-C12 -121°,0.00
2,C1-C2-C3-C4 -124°; C2-C3-C7-C8 -177°; C3-C7-C8-C9 -178°; C7-C8-C9-C10 119°; C7-C8-C11-C12 -118°,1.57
3,C1-C2-C3-C4 -121°; C2-C3-C7-C8 -65°; C3-C7-C8-C9 -66°; C7-C8-C9-C10 122°; C7-C8-C11-C12 -120°,3.38
4,C1-C2-C3-C4 9°; C2-C3-C7-C8 -58°; C3-C7-C8-C9 -60°; C7-C8-C9-C10 122°; C7-C8-C11-C12 15°,3.78
5,C1-C2-C3-C4 -124°; C2-C3-C7-C8 -65°; C3-C7-C8-C9 -71°; C7-C8-C9-C10 -12°; C7-C8-C11-C12 -121°,4.64

**C=C[C@H](C#CC)C[C@@H](C=C)C(=C)C**

conformer,shape,energy above the lowest (kJ/mol)
1,C1-C2-C3-C4 4°; C2-C3-C7-C8 -173°; C3-C7-C8-C9 65°; C7-C8-C9-C10 -115°; C7-C8-C11-C12 -15°,0.00
2,C1-C2-C3-C4 -122°; C2-C3-C7-C8 -65°; C3-C7-C8-C9 178°; C7-C8-C9-C10 -119°; C7-C8-C11-C12 124°,3.49
3,C1-C2-C3-C4 -124°; C2-C3-C7-C8 -60°; C3-C7-C8-C9 176°; C7-C8-C9-C10 -121°; C7-C8-C11-C12 -29°,3.90
4,C1-C2-C3-C4 -125°; C2-C3-C7-C8 -177°; C3-C7-C8-C9 66°; C7-C8-C9-C10 -115°; C7-C8-C11-C12 121°,4.40

**C=C[C@H](CC(C)=O)C[C@H](C#CC)C=C**

conformer,shape,energy above the lowest (kJ/mol)
1,C1-C2-C3-C4 -123°; C2-C3-C4-C5 177°; C3-C4-C5-C6 -54°; C2-C3-C8-C9 -70°; C3-C8-C9-C10 -61°,0.00
2,C1-C2-C3-C4 -116°; C2-C3-C4-C5 65°; C3-C4-C5-C6 -113°; C2-C3-C8-C9 -62°; C3-C8-C9-C10 -59°,1.64
3,C1-C2-C3-C4 -122°; C2-C3-C4-C5 167°; C3-C4-C5-C6 168°; C2-C3-C8-C9 -61°; C3-C8-C9-C10 -58°,4.51
4,C1-C2-C3-C4 -125°; C2-C3-C4-C5 55°; C3-C4-C5-C6 56°; C2-C3-C8-C9 -178°; C3-C8-C9-C10 179°,5.10
5,C1-C2-C3-C4 -107°; C2-C3-C4-C5 165°; C3-C4-C5-C6 174°; C2-C3-C8-C9 -67°; C3-C8-C9-C10 75°,6.35

**C=C[C@H](CC(C)=O)C[C@@H](C#CC)C=C**

conformer,shape,energy above the lowest (kJ/mol)
1,C1-C2-C3-C4 123°; C2-C3-C4-C5 -70°; C3-C4-C5-C6 100°; C2-C3-C8-C9 -178°; C3-C8-C9-C10 54°,0.00
2,C1-C2-C3-C4 123°; C2-C3-C4-C5 -71°; C3-C4-C5-C6 97°; C2-C3-C8-C9 -179°; C3-C8-C9-C10 53°,1.77
3,C1-C2-C3-C4 -116°; C2-C3-C4-C5 -64°; C3-C4-C5-C6 174°; C2-C3-C8-C9 174°; C3-C8-C9-C10 52°,2.02
4,C1-C2-C3-C4 -116°; C2-C3-C4-C5 -65°; C3-C4-C5-C6 177°; C2-C3-C8-C9 174°; C3-C8-C9-C10 52°,5.14
5,C1-C2-C3-C4 -110°; C2-C3-C4-C5 62°; C3-C4-C5-C6 -122°; C2-C3-C8-C9 -178°; C3-C8-C9-C10 -80°,5.94

**C=C[C@H](CO)C[C@H](C#CC)C=C**

conformer,shape,energy above the lowest (kJ/mol)
1,C1-C2-C3-C4 -124°; C2-C3-C4-O5 -66°; C3-C4-O5-H19 -82°; C2-C3-C6-C7 180°; C3-C6-C7-C8 -80°,0.00
2,C1-C2-C3-C4 23°; C2-C3-C4-O5 62°; C3-C4-O5-H19 -52°; C2-C3-C6-C7 -55°; C3-C6-C7-C8 -55°,2.15
3,C1-C2-C3-C4 -124°; C2-C3-C4-O5 -64°; C3-C4-O5-H19 176°; C2-C3-C6-C7 -65°; C3-C6-C7-C8 -59°,3.35
4,C1-C2-C3-C4 -101°; C2-C3-C4-O5 62°; C3-C4-O5-H19 -49°; C2-C3-C6-C7 -60°; C3-C6-C7-C8 77°,3.73
5,C1-C2-C3-C4 -112°; C2-C3-C4-O5 -68°; C3-C4-O5-H19 73°; C2-C3-C6-C7 180°; C3-C6-C7-C8 180°,5.77